Calculated geometry (gas phase, Å, at the energy minimum)

24
C7H9F2N5O
N 0.833 -0.792 0.150
H -2.002 1.688 0.477
H 2.409 -1.930 1.551
H 2.092 -2.430 3.225
F 0.709 2.495 -4.785
N 0.459 -0.106 -0.906
C 0.195 -0.544 1.323
C -1.185 0.982 0.408
N 0.640 -1.212 2.403
O -1.819 2.353 -2.010
H -0.625 -0.244 3.746
H -1.236 2.533 -4.307
H 0.595 -1.308 4.472
N -0.182 1.224 -3.132
N -0.837 0.317 1.486
H 0.542 0.527 -3.036
C -0.104 -1.188 3.648
F -0.654 0.906 -5.323
H -0.836 -1.999 3.686
C 1.645 -2.250 2.251
H 1.207 -3.180 1.882
C -0.918 1.536 -2.027
C -0.405 1.840 -4.373
C -0.525 0.782 -0.807
SMILES: CN(C)c1ncc(C(=O)NC(F)F)nn1

21
C8H10O3
H -4.469 -1.167 -0.922
H 2.219 -0.392 2.780
C -2.611 -0.987 -0.915
C 1.216 0.350 0.260
H 0.048 -1.552 -1.492
H -1.623 0.032 -2.481
C -0.139 -0.582 -1.030
C 0.220 -0.538 0.440
C 2.089 0.679 2.625
C 2.182 1.003 1.157
H -1.694 0.911 -0.971
O 3.012 1.771 0.709
O -2.455 -1.997 -0.280
H -0.192 -1.054 1.296
C 1.023 0.447 -1.236
H 1.103 0.946 3.005
O -3.830 -0.534 -1.273
H 2.855 1.226 3.167
H 1.857 0.093 -1.838
H 0.706 1.424 -1.601
C -1.518 -0.078 -1.400
SMILES: CC(=O)C1=C[C@@H](CC(=O)O)C1

22
C8H13N
H 1.551 1.437 -1.060
H 1.575 0.564 1.265
H -3.417 -1.802 -0.233
C 0.613 1.305 -0.512
C -0.016 -2.525 1.116
C 1.364 -1.049 -0.083
H 0.046 -3.578 1.380
N 1.029 -2.260 0.119
H -0.096 0.034 1.075
H -1.422 0.760 -0.981
C -2.451 -2.006 0.156
H 0.142 -1.949 2.031
H -0.606 1.658 -2.266
C -0.472 0.895 -1.500
H 1.049 2.944 0.845
H 0.108 3.411 -0.574
C 0.261 2.623 0.164
H 2.152 -0.901 -0.822
C -1.355 -2.247 0.597
H -0.232 -0.047 -1.994
C 0.836 0.213 0.538
H -0.661 2.521 0.739
SMILES: C#CC/N=C\CC(C)C

24
C6H14N2OSi
C -1.079 -1.739 1.522
C 0.010 2.143 -0.761
H 3.099 1.153 -0.953
H 0.232 0.801 2.208
H 2.241 0.250 -2.198
H -3.128 -0.272 0.884
C 1.149 0.632 1.644
Si 0.819 0.562 -0.186
H 0.363 -1.820 -0.691
H -2.536 0.335 -0.513
H -0.243 2.099 -1.822
C -0.264 -0.925 -0.660
H -0.624 -0.765 -1.682
H -1.779 -2.998 -0.605
C 2.418 0.318 -1.123
H 2.927 -0.594 -0.809
H 1.603 -0.288 2.014
N -2.275 -0.040 0.390
O -2.318 -2.223 -0.418
C -1.495 -1.226 0.187
N -0.741 -2.189 2.531
H -0.900 2.346 -0.197
H 1.834 1.455 1.858
H 0.689 2.985 -0.620
SMILES: C[Si](C)(C)C[C@@](N)(O)C#N

23
C10H12O
C 1.824 -1.297 0.154
H 0.036 -2.549 0.538
H -2.801 1.590 0.991
H 1.030 2.603 -1.003
C 0.900 -2.109 1.013
C 0.960 1.515 -1.062
H 0.690 0.503 -4.642
C -0.269 0.158 0.691
H 1.866 1.107 -0.620
C 0.918 -0.614 1.147
H -3.029 0.205 -0.071
C 0.773 0.793 -3.624
H -3.632 0.150 1.603
C -1.532 -0.087 1.454
C 0.875 1.127 -2.471
H 2.881 -1.323 0.371
H 1.382 -0.246 2.052
C -0.253 1.066 -0.297
H 1.319 -2.687 1.822
O -1.503 -0.747 2.474
H -1.178 1.548 -0.587
H 1.576 -1.209 -0.893
C -2.833 0.501 0.959
SMILES: C#CC/C=C(/C(C)=O)C1CC1

23
C10H12O
H 1.306 3.268 1.199
C 1.655 -1.737 -0.778
H -2.497 1.038 0.403
H -2.420 -0.330 1.459
C -2.370 -0.043 0.407
C 1.398 -0.269 -0.611
H -1.014 -1.317 -0.769
C -4.350 -1.219 -0.940
C 1.416 2.371 0.599
C 0.138 0.224 0.015
C 2.432 -0.955 0.246
H 1.509 2.634 -0.455
H 3.474 -0.749 0.053
H 2.178 -1.118 1.283
H 2.327 1.842 0.880
C -1.026 -0.424 -0.155
H 1.802 0.365 -1.390
H 2.170 -2.058 -1.669
C 0.217 1.483 0.816
C -3.462 -0.684 -0.325
H 0.909 -2.425 -0.411
H -5.141 -1.683 -1.474
O -0.649 1.787 1.616
SMILES: C#CC/C=C(\C(C)=O)C1CC1